Enthalpies of isomers (calculated, gas phase, 298.15 K, ±0.01 eV):

C6H7ClO3

isomer: relative enthalpy (eV)
- O=C[C@@H](/C=C/CCl)C(=O)O: 0.000
- O=C[C@@H](/C=C\CCl)C(=O)O: 0.031

C7H7F3O4

- O=C(/C=C/OC(F)(F)F)OC[C@@H]1CO1: 0.000
- O=C(/C=C\OC(F)(F)F)OC[C@@H]1CO1: 0.135

C8H11NO3

- C=C/C=C(\C(N)=O)C(=O)COC: 0.000
- C=C/C=C(/C(N)=O)C(=O)COC: 0.066